## Electron affinities of radicals (calculated, gas phase, 298.15 K, from a machine-learned potential, ±0.5 kcal/mol)

radical: anion, electron affinity (kcal/mol)
CSC[N]C(=O)C(N)NC(C)=O: CSC[N-]C(=O)C(N)NC(C)=O, 81.3
CSCNC(=O)[C](N)NC(C)=O: CSCNC(=O)[C-](N)NC(C)=O, 34.3
CSCNC(=O)C([NH])NC(C)=O: CSCNC(=O)C([NH-])NC(C)=O, 50.2
CSCNC(=O)C(N)[N]C(C)=O: CSCNC(=O)C(N)[N-]C(C)=O, 78.5
[CH2]C(=O)NC(N)C(=O)NCSC: [CH2-]C(=O)NC(N)C(=O)NCSC, 51.2
CSC[N]C(=O)C(N)O: CSC[N-]C(=O)C(N)O, 79.1
CSCNC(=O)[C](N)O: CSCNC(=O)[C-](N)O, 27.2
CSCNC(=O)C([NH])O: CSCNC(=O)C([NH-])O, 45.2
CSCNC(=O)C(N)[O]: CSCNC(=O)C(N)[O-], 65.0
CSC[N]C(=O)C(N)S: CSC[N-]C(=O)C(N)S, 78.3
CSCNC(=O)[C](N)S: CSCNC(=O)[C-](N)S, 34.2
CSCNC(=O)C(N)[S]: CSCNC(=O)C(N)[S-], 67.1